Conformers, calculated (gas phase, atoms numbered as in the SMILES, hydrogens last, from a machine-learned potential, ±0.4 kJ/mol)

C#CC[C@H]1N[C@@H]1CCl:

conformer,shape,energy above the lowest (kJ/mol)
1,C2-C3-C4-N5 -38°; N5-C6-C7-Cl8 -155°,0.0
2,C2-C3-C4-N5 -154°; N5-C6-C7-Cl8 -40°,4.2
3,C2-C3-C4-N5 -156°; N5-C6-C7-Cl8 75°,6.3
4,C2-C3-C4-N5 76°; N5-C6-C7-Cl8 -154°,6.7
5,C2-C3-C4-N5 87°; N5-C6-C7-Cl8 -40°,7.5

CCc1cc(OC(F)(F)F)n[nH]1:

conformer,shape,energy above the lowest (kJ/mol)
1,C1-C2-C3-C4 -90°; C4-C5-O6-C7 2°; C5-O6-C7-F8 -180°,0.0
2,C1-C2-C3-C4 68°; C4-C5-O6-C7 2°; C5-O6-C7-F8 -61°,0.1
3,C1-C2-C3-C4 -91°; C4-C5-O6-C7 -179°; C5-O6-C7-F8 -62°,0.3

CC(C)(C)c1cc([N+](=O)[O-])ccn1:

conformer,shape,energy above the lowest (kJ/mol)
1,C1-C2-C5-C6 0°; C6-C7-N8-O9 0°,0.0
2,C1-C2-C5-C6 -180°; C6-C7-N8-O9 -179°,3.5

NCC(=O)CCC(=O)C(N)=O:

conformer,shape,energy above the lowest (kJ/mol)
1,H12-N1-C2-C3 58°; N1-C2-C3-O4 4°; C2-C3-C5-C6 -154°; C3-C5-C6-C7 65°; C5-C6-C7-O8 1°,0.0
2,H12-N1-C2-C3 -57°; N1-C2-C3-O4 -4°; C2-C3-C5-C6 165°; C3-C5-C6-C7 -67°; C5-C6-C7-O8 -6°,0.1
3,H12-N1-C2-C3 -28°; N1-C2-C3-O4 16°; C2-C3-C5-C6 -160°; C3-C5-C6-C7 65°; C5-C6-C7-O8 6°,2.4
4,H12-N1-C2-C3 55°; N1-C2-C3-O4 -4°; C2-C3-C5-C6 162°; C3-C5-C6-C7 46°; C5-C6-C7-O8 -139°,3.8

O[C@@H](C1CC1)[C@H](O)Cc1ccc(F)cc1:

conformer,shape,energy above the lowest (kJ/mol)
1,H16-O1-C2-C3 39°; O1-C2-C3-C4 -141°; O1-C2-C6-O7 -60°; C2-C6-O7-H24 49°; C2-C6-C8-C9 -66°; hydrogen bond O7-H···O1 2.23 Å,0.0
2,H16-O1-C2-C3 -57°; O1-C2-C3-C4 -151°; O1-C2-C6-O7 49°; C2-C6-O7-H24 -35°; C2-C6-C8-C9 60°; hydrogen bond O7-H···O1 2.13 Å,5.2
3,H16-O1-C2-C3 54°; O1-C2-C3-C4 -156°; O1-C2-C6-O7 70°; C2-C6-O7-H24 -55°; C2-C6-C8-C9 -63°,6.5
4,H16-O1-C2-C3 -90°; O1-C2-C3-C4 -33°; O1-C2-C6-O7 -56°; C2-C6-O7-H24 -62°; C2-C6-C8-C9 -60°; hydrogen bond O1-H···O7 2.19 Å,6.8
5,H16-O1-C2-C3 -67°; O1-C2-C3-C4 -51°; O1-C2-C6-O7 53°; C2-C6-O7-H24 -35°; C2-C6-C8-C9 64°; hydrogen bond O7-H···O1 2.20 Å,8.1

NCC1NC[C@H]2CCCC[C@@H]2CN1:

conformer,shape,energy above the lowest (kJ/mol)
1,H14-N1-C2-C3 71°; N1-C2-C3-N4 57°; C5 on C6 equatorial; C12 on C11 equatorial,0.0
2,H14-N1-C2-C3 173°; N1-C2-C3-N4 -62°; C5 on C6 equatorial; C12 on C11 equatorial,5.4
3,H14-N1-C2-C3 54°; N1-C2-C3-N4 73°; C5 on C6 equatorial; C12 on C11 equatorial,10.3
4,H14-N1-C2-C3 -48°; N1-C2-C3-N4 -167°; C5 on C6 equatorial; C12 on C11 equatorial,10.7
5,H14-N1-C2-C3 -67°; N1-C2-C3-N4 180°; C5 on C6 equatorial; C12 on C11 equatorial,16.1